Computed geometry and vibrations (gas phase, Å, at the energy minimum)

C/N=C(/Cc1ccc([N+](=O)[O-])cc1)N(C)C, C11H15N3O2

Harmonic vibrations (cm^-1): 18, 40, 46, 64, 85, 123, 136, 189, 227, 240, 247, 275, 280, 289, 317, 359, 387, 405, 419, 439, 486, 528, 603, 636, 652, 690, 715, 738, 779, 825, 856, 870, 881, 920, 985, 1000, 1005, 1036, 1064, 1084, 1110, 1120, 1127, 1134, 1143, 1170, 1185, 1198, 1220, 1234, 1274, 1310, 1339, 1348, 1382, 1386, 1432, 1447, 1449, 1473, 1478, 1490, 1506, 1511, 1513, 1515, 1531, 1533, 1584, 1648, 1654, 1695, 2990, 2992, 3010, 3068, 3077, 3078, 3087, 3112, 3119, 3136, 3173, 3182, 3185, 3233, 3234
Zero-point energy: 668 kJ/mol
Entropy at 298.15 K (vibrations below 60 cm^-1 counted as 60): 528.5 J/(mol K)
Rotational constants (GHz): 1.162, 0.257, 0.246

31
C11H15N3O2
H -2.4408 1.8592 -1.6300
C -2.1133 1.4898 -0.6712
C -1.4749 0.2656 -0.5378
C -1.2998 0.5961 1.8376
O -3.3213 3.9103 -0.7864
H 1.8120 -0.3625 -2.1004
O -3.1980 4.1918 1.3575
H -1.2966 -0.3481 -1.4112
N 1.8678 -0.8900 -0.0688
C -2.3322 2.2497 0.4682
H 1.5211 -3.8690 -2.3475
H 2.1162 -1.0714 2.0048
C -1.0597 -0.1944 0.7143
H 1.4016 -2.2566 -3.0203
H 2.5672 -2.5714 -1.7207
H 3.2015 0.0497 1.1995
H -0.9831 0.2484 2.8121
H 1.6619 1.0013 -0.9879
H -1.0881 -2.3369 0.6478
C 2.1562 0.0369 -1.1536
H 0.0111 -1.6589 1.8428
H 3.2311 0.2060 -1.2196
C 0.7225 -1.6927 -0.1970
H 1.5240 0.5265 1.4907
N -3.0016 3.5488 0.3366
C -0.3751 -1.5355 0.8312
C -1.9396 1.8239 1.7263
N 0.5185 -2.5360 -1.1344
H -2.1330 2.4460 2.5858
C 2.1755 -0.3149 1.2269
C 1.5689 -2.8119 -2.0952

C/N=C(\Cc1ccc([N+](=O)[O-])cc1)N(C)C, C11H15N3O2

Harmonic vibrations (cm^-1): 26, 39, 60, 69, 92, 119, 128, 172, 183, 195, 231, 255, 274, 304, 319, 390, 405, 419, 422, 479, 486, 529, 572, 608, 640, 692, 710, 746, 803, 824, 855, 869, 875, 927, 982, 996, 1006, 1036, 1078, 1082, 1112, 1123, 1126, 1134, 1155, 1170, 1177, 1201, 1214, 1251, 1292, 1307, 1341, 1351, 1387, 1420, 1442, 1446, 1452, 1476, 1485, 1490, 1496, 1507, 1514, 1526, 1534, 1537, 1584, 1648, 1654, 1685, 2991, 2996, 3009, 3055, 3064, 3096, 3100, 3104, 3120, 3155, 3162, 3182, 3186, 3233, 3233
Zero-point energy: 669 kJ/mol
Entropy at 298.15 K (vibrations below 60 cm^-1 counted as 60): 532.0 J/(mol K)
Rotational constants (GHz): 1.114, 0.250, 0.242

31
C11H15N3O2
H -1.5177 -0.2342 -1.7874
H -2.4019 -0.6254 -0.3090
O -0.2838 5.4170 1.0262
N -0.2705 4.3828 1.6777
O -0.4781 4.3138 2.8801
H -2.4817 -3.5226 -0.8553
C 0.2867 0.7629 0.9885
N 0.8826 -2.5004 0.3222
H 0.2803 -0.1773 1.5239
C -1.9649 -1.0456 -1.2225
C 0.0201 1.9430 1.6716
H 0.2473 4.1299 -0.9133
H -2.7670 -1.4715 -1.8218
N -0.9958 -2.0872 -0.9345
H -0.1860 1.9508 2.7302
H -1.8294 -3.0809 0.7405
H 2.4300 -1.1709 0.9622
C -1.5776 -3.2600 -0.3096
C 0.8672 -0.4961 -1.1355
H -0.8701 -4.0811 -0.3458
C 2.2653 -2.2093 0.6587
H 2.5594 -2.8464 1.4886
H 1.9499 -0.6176 -1.1738
H 2.9369 -2.4273 -0.1760
H 0.5308 -0.4013 -2.1671
H 0.7262 2.0127 -2.1272
C 0.2673 3.1824 -0.3988
C 0.0161 3.1332 0.9638
C 0.5334 1.9941 -1.0626
C 0.2757 -1.7421 -0.5123
C 0.5492 0.7748 -0.3818